Computed positions (Å), molecules relaxed and distorted. Atoms in the order of the SMILES, hydrogens last

COC(=O)[C@H](O)C(=O)CCN:

Relaxed:
atom x y z
C1 -1.691 0.059 2.667
O2 -1.663 -0.237 1.261
C3 -0.888 -1.253 0.923
O4 -0.265 -1.944 1.693
C5 -0.825 -1.469 -0.580
O6 -0.032 -2.588 -0.855
C7 -0.248 -0.205 -1.228
O8 -0.984 0.613 -1.729
C9 1.250 -0.053 -1.171
C10 1.689 1.369 -1.460
N11 1.135 2.272 -0.452
H12 -2.082 -0.791 3.218
H13 -2.344 0.918 2.765
H14 -0.690 0.292 3.014
H15 -1.840 -1.595 -0.961
H16 0.285 -2.911 -0.001
H17 1.679 -0.761 -1.884
H18 1.593 -0.366 -0.182
H19 2.776 1.415 -1.398
H20 1.405 1.635 -2.481
H21 1.586 3.175 -0.508
H22 0.154 2.424 -0.649

379 meV higher:
atom x y z
C1 -1.681 0.099 2.656
O2 -1.649 -0.241 1.232
C3 -0.907 -1.254 0.948
O4 -0.275 -1.925 1.704
C5 -0.799 -1.472 -0.589
O6 -0.040 -2.595 -0.852
C7 -0.235 -0.193 -1.188
O8 -0.999 0.596 -1.759
C9 1.252 -0.067 -1.184
C10 1.674 1.372 -1.484
N11 1.120 2.281 -0.483
H12 -2.105 -0.778 3.216
H13 -2.338 0.899 2.750
H14 -0.632 0.304 3.024
H15 -1.808 -1.570 -0.975
H16 0.271 -2.900 0.006
H17 1.694 -0.769 -1.921
H18 1.577 -0.375 -0.195
H19 2.729 1.409 -1.430
H20 1.418 1.617 -2.475
H21 1.576 3.180 -0.528
H22 0.171 2.412 -0.624

COC(=O)CC(=O)NCc1ccc(C)cc1:

594 meV higher:
atom x y z
C1 3.450 2.900 -2.639
O2 3.568 2.202 -1.365
C3 2.516 2.191 -0.631
O4 1.420 2.707 -0.956
C5 2.768 1.526 0.688
C6 1.595 0.872 1.454
O7 1.860 0.025 2.305
N8 0.344 1.328 1.192
C9 -0.788 0.803 1.883
C10 -1.394 -0.405 1.124
C11 -2.523 -0.221 0.335
C12 -3.033 -1.299 -0.385
C13 -2.426 -2.567 -0.293
C14 -3.026 -3.809 -0.961
C15 -1.336 -2.725 0.537
C16 -0.814 -1.679 1.207
H17 3.212 3.964 -2.431
H18 4.388 2.824 -3.092
H19 2.652 2.429 -3.260
H20 3.505 0.735 0.607
H21 3.213 2.276 1.372
H22 0.248 1.948 0.410
H23 -1.546 1.585 1.955
H24 -0.530 0.541 2.831
H25 -3.009 0.746 0.221
H26 -3.912 -1.184 -1.013
H27 -3.893 -4.228 -0.420
H28 -3.466 -3.458 -1.970
H29 -2.279 -4.514 -1.164
H30 -0.862 -3.677 0.612
H31 0.063 -1.750 1.867

Relaxed:
atom x y z
C1 3.449 2.890 -2.618
O2 3.586 2.203 -1.366
C3 2.486 2.194 -0.610
O4 1.446 2.702 -0.958
C5 2.756 1.516 0.707
C6 1.596 0.887 1.469
O7 1.840 0.045 2.319
N8 0.362 1.346 1.194
C9 -0.810 0.793 1.854
C10 -1.398 -0.385 1.122
C11 -2.520 -0.237 0.310
C12 -3.042 -1.323 -0.385
C13 -2.459 -2.584 -0.283
C14 -3.046 -3.766 -1.002
C15 -1.334 -2.725 0.530
C16 -0.807 -1.645 1.226
H17 3.191 3.931 -2.448
H18 4.414 2.806 -3.101
H19 2.674 2.422 -3.219
H20 3.514 0.748 0.573
H21 3.195 2.270 1.365
H22 0.261 1.965 0.403
H23 -1.551 1.588 1.939
H24 -0.502 0.499 2.855
H25 -2.989 0.735 0.220
H26 -3.915 -1.188 -1.012
H27 -3.835 -4.228 -0.408
H28 -3.481 -3.469 -1.955
H29 -2.289 -4.524 -1.192
H30 -0.864 -3.697 0.620
H31 0.070 -1.766 1.848

CC(=O)C[C@H](Cl)S(C)(=O)=O:

597 meV higher:
atom x y z
C1 1.649 -2.573 1.409
C2 1.334 -1.118 1.218
O3 1.764 -0.278 1.844
C4 0.399 -0.816 -0.017
C5 -0.251 0.512 0.161
Cl6 -1.482 0.548 1.407
S7 -0.946 0.997 -1.399
C8 -1.654 2.621 -1.140
O9 -1.939 0.110 -1.747
O10 0.224 1.160 -2.293
H11 1.924 -3.035 0.454
H12 0.795 -3.110 1.770
H13 2.483 -2.658 2.126
H14 1.002 -0.850 -0.898
H15 -0.358 -1.600 -0.070
H16 0.509 1.314 0.445
H17 -1.988 2.906 -2.140
H18 -2.448 2.497 -0.453
H19 -0.882 3.301 -0.814

Relaxed:
atom x y z
C1 1.661 -2.569 1.408
C2 1.319 -1.121 1.201
O3 1.761 -0.236 1.896
C4 0.391 -0.820 0.035
C5 -0.241 0.547 0.167
Cl6 -1.497 0.558 1.418
S7 -0.932 1.013 -1.428
C8 -1.645 2.599 -1.148
O9 -1.971 0.088 -1.765
O10 0.202 1.169 -2.293
H11 1.956 -3.030 0.465
H12 0.771 -3.095 1.758
H13 2.454 -2.664 2.141
H14 0.996 -0.849 -0.876
H15 -0.378 -1.587 -0.062
H16 0.502 1.294 0.436
H17 -2.017 2.916 -2.120
H18 -2.458 2.509 -0.435
H19 -0.873 3.278 -0.798